## Acidities (calculated, gas phase, 298.15 K, machine-learned potential, ±2 kJ/mol)

### O=C(O)c1ccncc1

ion formed: atom, deprotonation enthalpy (kJ/mol)
O=C([O-])c1ccncc1: O, 1395

### N#CCC=NCB(O)O

N#C[CH-]C=NCB(O)O: C, 1408
N#CCC=NCB([O-])O: O, 1460

### C#Cc1cc(CO)on1

C#Cc1cc(C[O-])on1: O, 1501
[C-]#Cc1cc(CO)on1: C, 1519

### CP(C)C=CC=CN

CP(C)C=CC=C[NH-]: N, 1478

### O=C(O)C1CCSN1

O=C([O-])C1CCSN1: O, 1395
O=C(O)C1CCS[N-]1: N, 1479

### C=CCC(=O)OCBr

C=C[CH-]C(=O)OCBr: C, 1437

### C=Cc1ccnc(N)c1

C=Cc1ccnc([NH-])c1: N, 1505

### CN(C=O)CB(O)O

CN(C=O)CB([O-])O: O, 1497